**Computed enthalpies of homolysis of CC(C)c1cocc1C(C)C (gas phase, 298.15 K, ±0.02 eV)**

{"bond": "C-C", "radicals_formed": "methyl radical, [CH3] + C[CH]c1cocc1C(C)C", "enthalpy_of_homolysis_ev": 3.329}
{"bond": "C-C", "radicals_formed": "isopropyl radical, C[CH]C + CC(C)c1[c]coc1", "enthalpy_of_homolysis_ev": 4.649}
{"bond": "C-H", "radicals_formed": "[CH2]C(C)c1cocc1C(C)C + hydrogen atom, [H]", "enthalpy_of_homolysis_ev": 4.440}
{"bond": "C-H", "radicals_formed": "C[C](C)c1cocc1C(C)C + hydrogen atom, [H]", "enthalpy_of_homolysis_ev": 3.852}
{"bond": "C-H", "radicals_formed": "CC(C)c1[c]occ1C(C)C + hydrogen atom, [H]", "enthalpy_of_homolysis_ev": 5.158}